Conformers, calculated (gas phase, atoms numbered as in the SMILES, hydrogens last, ±0.4 kJ/mol):

CC(=O)C[C@@H]1C=C([Si](C)(C)C)C1

conformer: shape | relative energy (kJ/mol)
1: C1-C2-C4-C5 -180°; C2-C4-C5-C6 -70°; C6-C7-Si8-C9 121° | 0.0
2: C1-C2-C4-C5 -171°; C2-C4-C5-C6 171°; C6-C7-Si8-C9 120° | 0.3
3: C1-C2-C4-C5 -178°; C2-C4-C5-C6 171°; C6-C7-Si8-C9 4° | 0.4
4: C1-C2-C4-C5 -96°; C2-C4-C5-C6 45°; C6-C7-Si8-C9 115° | 3.4
5: C1-C2-C4-C5 -58°; C2-C4-C5-C6 -68°; C6-C7-Si8-C9 115° | 4.7

Br/C=C/[C@@H]1C[C@@H]1c1ccco1

1: C2-C3-C4-C5 -149°; C5-C6-C7-C8 167° | 0.0
2: C2-C3-C4-C5 -19°; C5-C6-C7-C8 21° | 3.1

Br/C=C\[C@@H]1C[C@H]1c1ccco1

1: C2-C3-C4-C5 -150°; C5-C6-C7-C8 -149° | 0.0
2: C2-C3-C4-C5 -147°; C5-C6-C7-C8 -16° | 2.0
3: C2-C3-C4-C5 -147°; C5-C6-C7-C8 -9° | 2.1
4: C2-C3-C4-C5 -147°; C5-C6-C7-C8 93° | 2.4
5: C2-C3-C4-C5 34°; C5-C6-C7-C8 -151° | 11.0

C=C(Cl)/C=C/c1ccc(C)cc1

1: C1-C2-C4-C5 180°; C4-C5-C6-C7 -1° | 0.0
2: C1-C2-C4-C5 35°; C4-C5-C6-C7 -167° | 11.6

O=[N+]([O-])c1ccc(C(O)(O)C[SiH3])cc1

1: O1-N2-C4-C5 -180°; C6-C7-C8-O9 -159°; C7-C8-O9-H17 -176°; C7-C8-O10-H18 -61°; C7-C8-C11-Si12 -171° | 0.0
2: O1-N2-C4-C5 -1°; C6-C7-C8-O9 -163°; C7-C8-O9-H17 -178°; C7-C8-O10-H18 -58°; C7-C8-C11-Si12 60° | 2.9
3: O1-N2-C4-C5 178°; C6-C7-C8-O9 143°; C7-C8-O9-H17 174°; C7-C8-O10-H18 64°; C7-C8-C11-Si12 65° | 3.6
4: O1-N2-C4-C5 -1°; C6-C7-C8-O9 29°; C7-C8-O9-H17 52°; C7-C8-O10-H18 -53°; C7-C8-C11-Si12 180° | 12.6

CCO[C@@]1(C(N)=O)[C@@H]([P@@](C)[C@@H](NC)S(N)(=O)=O)CC[C@@H]1[Si](C)(C)C

1: C1-C2-O3-C4 -175°; C2-O3-C4-C5 70°; O3-C4-C5-N6 28°; C4-C5-N6-H30 173°; C4-C8-P9-C10 178°; hydrogen bond N6-H···N12 1.99 Å | 0.0
2: C1-C2-O3-C4 -173°; C2-O3-C4-C5 70°; O3-C4-C5-N6 26°; C4-C5-N6-H30 169°; C4-C8-P9-C10 94° | 0.3
3: C1-C2-O3-C4 160°; C2-O3-C4-C5 168°; O3-C4-C5-N6 -22°; C4-C5-N6-H30 169°; C4-C8-P9-C10 172°; hydrogen bond N12-H···O7 2.27 Å | 5.2
4: C1-C2-O3-C4 -118°; C2-O3-C4-C5 178°; O3-C4-C5-N6 -25°; C4-C5-N6-H30 -177°; C4-C8-P9-C10 -173°; hydrogen bond N15-H···O3 1.93 Å | 7.3
5: C1-C2-O3-C4 -179°; C2-O3-C4-C5 73°; O3-C4-C5-N6 16°; C4-C5-N6-H30 172°; C4-C8-P9-C10 173°; hydrogen bond N6-H···O16 1.91 Å | 12.7